**Deprotonation enthalpies of OCC1CNC(NO)C1 (computed, isolated molecules, 298.15 K, ±2 kJ/mol)**

ion formed: atom, deprotonation enthalpy (kJ/mol)
[O-]CC1CNC(NO)C1: O, 1510.3
[O-]NC1CC(CO)CN1: O, 1514.4
OCC1C[N-]C(NO)C1: N, 1564.2
OCC1CNC([N-]O)C1: N, 1576.1